## Calculated proton affinities of O=C(NCF)OCCO (gas phase, 298.15 K, ±0.02 eV)

ion formed: atom; proton affinity (eV)
OCCOC(=[OH+])NCF: O; 9.172
O=C(NCF)[OH+]CCO: O; 8.025